# Tautomers (calculated, isolated molecules, 298.15 K, ±1.5 kJ/mol)

tautomer A    tautomer B    ΔH (A to B) (kJ/mol)  ΔG (A to B) (kJ/mol)
CCOC(O)=CC#N  CCOC(=O)CC#N  -67                   -70